## Electron affinities of radicals, computed (gas phase, 298.15 K, from a machine-learned potential, ±2 kJ/mol)

radical: anion, electron affinity (kJ/mol)
CCN[CH]C(N)=O: CCN[CH-]C(N)=O, 98.1
CC[N]CC(N)=O: CC[N-]CC(N)=O, 132.2
[NH]CCC=CC(=O)CC(N)=O: [NH-]CCC=CC(=O)CC(N)=O, 134.1
[CH2]C(=O)OCN=CCC=C: C=CCC=NCOC([CH2-])=O, 197.4
[CH2]S(=O)CCC(Br)c1ccncc1: [CH2-]S(=O)CCC(Br)c1ccncc1, 210.1
CS(=O)[CH]CC(Br)c1ccncc1: CS(=O)[CH-]CC(Br)c1ccncc1, 216.1
CCNCC([NH])=O: CCNCC([NH-])=O, 286.1
NCCC=CC(=O)[CH]C(N)=O: NCCC=CC(=O)[CH-]C(N)=O, 290.5
[NH]C(=O)CC(=O)C=CCCN: [NH-]C(=O)CC(=O)C=CCCN, 332.3